## Electron affinities of radicals, computed (gas phase, 298.15 K, machine-learned potential, ±1.8 kJ/mol)

radical: anion, electron affinity (kJ/mol)
[N-]=[N+]=N[CH]C(N)=O: [N-]=[N+]=N[CH-]C(N)=O, 162.6
[N-]=[N+]=NCC([NH])=O: [N-]=[N+]=NCC([NH-])=O, 320.2